Tautomers (calculated, gas phase, 298.15 K, machine-learned potential, ±0.6 kcal/mol):

| tautomer A | tautomer B | ΔH (A to B) (kcal/mol) | ΔG (A to B) (kcal/mol) | B at equilibrium (%) |
| --- | --- | --- | --- | --- |
| NCc1c[nH]c(O)n1 | NCc1c[nH]c(=O)[nH]1 | -9.0 | -8.9 | >99 |
| NCc1c[nH]c(O)n1 | NCc1cnc(O)[nH]1 | -0.3 | -0.1 | 54 |
| CC(=O)OCNC(=O)NCN(C)C | C=C(O)OCN=C(O)NCN(C)C | 40.1 | 41.6 | <1 |
| CC(=O)OCNC(=O)NCN(C)C | CC(=O)OCN=C(O)NCN(C)C | 16.6 | 17.1 | <1 |
| CC(=O)OCNC(=O)NCN(C)C | C=C(O)OCNC(O)=NCN(C)C | 37.6 | 38.7 | <1 |
| CC(=O)OCNC(=O)NCN(C)C | C=C(O)OCNC(=O)NCN(C)C | 24.5 | 25.7 | <1 |
| NC(=O)c1cncc(C2CC2)c1 | N=C(O)c1cncc(C2CC2)c1 | 12.2 | 12.5 | <1 |
| NCc1ccc2nc(C(=O)O)[nH]c2c1 | NCc1ccc2[nH]c(C(=O)O)nc2c1 | 0.3 | 0.4 | 34 |
| NCc1ccc2nc(C(=O)O)[nH]c2c1 | NCc1ccc2c(c1)=NC(C(=O)O)N=2 | 36.0 | 35.5 | <1 |
| NCc1ccc2nc(C(=O)O)[nH]c2c1 | NCc1ccc2c(c1)=NC(=C(O)O)N=2 | 27.6 | 27.8 | <1 |
| C#Cc1cccc(C=CCC(C)=O)c1 | C#Cc1cccc(C=CC=C(C)O)c1 | 4.9 | 5.3 | <1 |
| C#Cc1cccc(C=CCC(C)=O)c1 | C#Cc1cccc(CC=CC(C)=O)c1 | 0.6 | 1.1 | 14 |
| C#Cc1cccc(C=CCC(C)=O)c1 | C#Cc1cccc(C=CCC(=C)O)c1 | 11.3 | 11.9 | <1 |
| C#Cc1cccc(C=CCC(C)=O)c1 | C#Cc1cccc(CC=CC(=C)O)c1 | 10.5 | 11.5 | <1 |